**Torsional energies, calculated (gas phase, the rest relaxed at each angle, atoms numbered as in the SMILES, hydrogens last, machine-learned potential, ±0.1 kcal/mol)**

**CCc1cnc[nH]1**

| C1-C2-C3-C4 angle (degrees) | relative energy (kcal/mol) |
| --- | --- |
| 0 | 0.0 |
| 30 | 0.5 |
| 60 | 1.0 |
| 90 | 0.4 |
| 120 | 0.1 |
| 150 | 0.7 |
| 180 | 1.4 |
| 210 | 0.7 |
| 240 | 0.1 |
| 270 | 0.4 |
| 300 | 1.0 |
| 330 | 0.5 |

**C/N=C(/C)O**

| N2-C3-O5-H12 angle (degrees) | relative energy (kcal/mol) |
| --- | --- |
| 0 | 0.0 |
| 30 | 1.5 |
| 60 | 4.7 |
| 90 | 6.6 |
| 120 | 5.3 |
| 150 | 2.3 |
| 180 | 1.0 |
| 210 | 2.3 |
| 240 | 5.3 |
| 270 | 6.6 |
| 300 | 4.7 |
| 330 | 1.5 |

**C=Cc1cccc(-c2ccco2)c1**

| C6-C7-C8-C9 angle (degrees) | relative energy (kcal/mol) |
| --- | --- |
| 0 | 0.0 |
| 30 | 0.5 |
| 60 | 2.7 |
| 90 | 4.4 |
| 120 | 2.5 |
| 150 | 0.6 |
| 180 | 0.1 |
| 210 | 0.6 |
| 240 | 2.5 |
| 270 | 4.4 |
| 300 | 2.7 |
| 330 | 0.5 |

**O=C=NCc1ccccc1**

| C2-N3-C4-C5 angle (degrees) | relative energy (kcal/mol) |
| --- | --- |
| 0 | 0.0 |
| 30 | 0.1 |
| 60 | 0.3 |
| 90 | 0.7 |
| 120 | 0.6 |
| 150 | 0.6 |
| 180 | 0.5 |
| 210 | 0.6 |
| 240 | 0.6 |
| 270 | 0.7 |
| 300 | 0.3 |
| 330 | 0.1 |